**Isomers (calculated, isolated molecules, 298.15 K)**

**C15H18FNO2S (±0.3 kcal/mol)**

isomer: ΔH relative to the lowest isomer listed (kcal/mol)
O=C(O[C@H]1CCc2ccccc2SC1)[C@@H]1CC[C@H](F)N1: 0.0
O=C(O[C@H]1CCc2ccccc2SC1)[C@H]1CC[C@@H](F)N1: 0.1
O=C(O[C@H]1CCc2ccccc2SC1)[C@@H]1CC[C@@H](F)N1: 0.5
O=C(O[C@H]1CCc2ccccc2SC1)[C@H]1CC[C@H](F)N1: 1.4

**C17H25ClN2O (±0.9 kcal/mol)**

O=C(Cc1[nH]ncc1Cl)[C@H]1CCC[C@H]2CCCCCC[C@@H]21: 0.0
Clc1cccc(CNCC[C@H]2CO[C@@H]3NCCC[C@H]3C2)c1: 0.7
CN(C)c1c(OC[C@]23CCCCC[C@H]2CC3)ccnc1Cl: 28.8